## Calculated bond strengths of CC(=O)c1ccc(Cc2ccccc2)s1 (gas phase, 298.15 K, ±3 kJ/mol)

bond: radicals formed; bond dissociation enthalpy (kJ/mol)
- C-H: CC(=O)c1c[c]c(Cc2ccccc2)s1 + [H] (hydrogen atom); 483
- C-H: CC(=O)c1[c]cc(Cc2ccccc2)s1 + [H] (hydrogen atom); 480
- C-H: CC(=O)c1ccc(Cc2cc[c]cc2)s1 + [H] (hydrogen atom); 472
- C-H: CC(=O)c1ccc(Cc2[c]cccc2)s1 + [H] (hydrogen atom); 472
- C-H: CC(=O)c1ccc(Cc2c[c]ccc2)s1 + [H] (hydrogen atom); 471
- C-C: C[C]=O (acetyl radical) + [c]1ccc(Cc2ccccc2)s1; 436
- C-H: [CH2]C(=O)c1ccc(Cc2ccccc2)s1 + [H] (hydrogen atom); 404
- C-C: CC(=O)c1cc[c]s1 + [CH2]c1ccccc1 (benzyl radical); 400
- C-C: [CH2]c1ccc(C(C)=O)s1 + [c]1ccccc1 (phenyl radical); 364
- C-C: [CH3] (methyl radical) + O=[C]c1ccc(Cc2ccccc2)s1; 355
- C-H: CC(=O)c1ccc([CH]c2ccccc2)s1 + [H] (hydrogen atom); 334